Electron affinities of radicals (computed, gas phase, 298.15 K, ±0.4 kcal/mol)

radical: anion, electron affinity (kcal/mol)
- C=CC[N]C=CCF: C=CC[N-]C=CCF, 42.7
- O=C1OC[C]1Cl: O=C1OC[C-]1Cl, 49.5